Calculated geometry and vibrations (isolated molecules, Å, at the energy minimum)

CN[C@H](O)[C@@H]1C[C@@H]1N(C)C(C)=O, C8H16N2O2

28
CN[C@H](O)[C@@H]1C[C@@H]1N(C)C(C)=O C8H16N2O2
O 1.799 -0.756 -1.522
H -1.790 2.743 0.724
C 1.018 -0.859 0.750
H -0.384 -4.378 -0.782
C 0.556 0.461 1.305
C -0.290 3.139 -1.226
C -0.423 -3.339 -0.464
C 0.483 2.102 -0.448
H 0.326 3.444 -2.064
H 0.004 -1.165 2.724
H -2.270 1.091 0.310
C -1.559 1.693 0.878
H -0.494 4.010 -0.603
H 1.956 0.171 -1.284
H -1.687 1.469 1.934
C -0.133 -0.805 1.716
N -0.183 1.404 0.506
H -0.534 -3.329 0.618
H -0.199 -0.832 -1.003
H -1.116 -0.975 1.299
C 0.782 -1.239 -0.687
H 1.224 0.923 2.020
H -1.320 -2.876 -0.901
H -1.241 2.752 -1.586
H 1.969 -1.213 1.126
O 1.671 1.899 -0.679
N 0.813 -2.679 -0.844
H 1.024 -2.857 -1.817

Vibrational wavenumbers, cm⁻¹: 34, 46, 61, 96, 98, 173, 177, 187, 212, 236, 247, 322, 354, 370, 398, 441, 501, 553, 583, 605, 618, 654, 720, 786, 840, 855, 908, 980, 1002, 1032, 1046, 1061, 1074, 1107, 1123, 1136, 1137, 1147, 1180, 1186, 1189, 1214, 1218, 1322, 1330, 1342, 1388, 1396, 1412, 1443, 1448, 1468, 1469, 1487, 1493, 1503, 1503, 1509, 1514, 1530, 1533, 1704, 2856, 2953, 3035, 3052, 3084, 3120, 3124, 3130, 3140, 3150, 3157, 3174, 3184, 3233, 3538, 3661
Zero-point energy: 6.651 eV
Entropy at 298.15 K (vibrations below 60 cm^-1 counted as 60): 484.0 J/(mol K)
Rotational constants (GHz): 1.434, 0.649, 0.546

CN[C@H](O)[C@H]1CCN[C@H](CNC2N[C@@H]3CCCC[C@H]3N2)C1, C15H31N5O

52
CN[C@H](O)[C@H]1CCN[C@H](CNC2N[C@@H]3CCCC[C@H]3N2)C1 C15H31N5O
H -1.013 2.109 3.338
C 0.695 1.029 4.079
H 1.228 3.398 3.554
C 0.011 -0.292 4.458
C -0.289 2.193 4.162
N 0.412 3.455 4.147
C -1.596 -2.162 -5.650
H -0.712 1.140 -4.917
H -1.679 -2.713 -6.587
H -1.458 -1.915 -3.022
H -2.031 -0.250 -6.556
H -0.539 0.231 -2.053
H 1.790 -1.429 4.078
N 0.332 0.004 -2.528
H -0.852 4.473 2.752
C 0.949 -1.124 -1.788
H -0.533 2.497 6.033
H -0.329 -0.665 -6.534
H 0.329 -2.408 4.187
N 0.493 -1.411 2.368
C 0.724 -1.465 3.810
H 2.033 -1.003 -1.834
H 0.164 5.498 3.786
C -0.576 -2.837 -4.727
H 1.366 1.883 2.178
H -1.027 -0.286 4.116
C -1.037 0.129 -4.670
H -1.243 4.680 4.463
C -0.423 4.583 3.755
H -0.018 -0.404 5.540
H 0.403 -2.898 -5.209
H 0.269 -3.060 -1.841
C 1.321 0.910 2.676
H 0.922 -0.664 -4.396
H -1.978 0.210 -4.115
H -2.581 -2.205 -5.175
H 1.107 -2.030 1.857
C -1.249 -0.699 -5.944
C 1.154 -0.098 0.401
H -0.888 -3.856 -4.493
H 2.233 -0.268 0.480
O -1.085 2.138 5.331
H 2.350 0.554 2.757
N 0.594 -1.185 -0.397
H -0.415 -1.218 -0.292
H 1.491 1.235 4.801
C -0.009 -0.581 -3.824
N 0.564 -2.358 -2.505
C -0.456 -1.991 -3.477
H -0.481 0.308 1.697
C 0.548 -0.065 1.793
H 1.012 0.884 -0.064

Vibrational wavenumbers, cm⁻¹: 14, 19, 28, 55, 58, 81, 98, 113, 137, 162, 174, 197, 208, 219, 241, 270, 299, 310, 324, 329, 348, 351, 398, 436, 443, 458, 469, 490, 499, 509, 542, 553, 570, 608, 636, 674, 697, 752, 765, 801, 825, 842, 846, 853, 859, 894, 902, 906, 938, 950, 958, 966, 975, 1024, 1032, 1052, 1058, 1072, 1075, 1077, 1083, 1112, 1120, 1124, 1130, 1139, 1149, 1150, 1156, 1164, 1169, 1181, 1188, 1200, 1210, 1224, 1229, 1239, 1252, 1263, 1265, 1281, 1289, 1302, 1314, 1320, 1328, 1344, 1348, 1349, 1356, 1363, 1372, 1374, 1381, 1382, 1389, 1394, 1407, 1414, 1416, 1424, 1427, 1441, 1462, 1471, 1482, 1488, 1492, 1492, 1493, 1496, 1498, 1503, 1509, 1510, 1524, 1530, 1533, 2910, 2949, 2953, 2961, 2986, 2990, 3007, 3017, 3018, 3022, 3028, 3028, 3035, 3037, 3041, 3047, 3069, 3072, 3080, 3081, 3085, 3088, 3095, 3115, 3138, 3450, 3488, 3544, 3558, 3560, 3799
Zero-point energy: 12.977 eV
Entropy at 298.15 K (vibrations below 60 cm^-1 counted as 60): 627.7 J/(mol K)
Rotational constants (GHz): 0.631, 0.102, 0.093

CN[C@H](O)[C@H]1CCN[C@H](CN[C@@H]2N[C@@H]3CCCC[C@@H]3N2)C1, C15H31N5O

52
CN[C@H](O)[C@H]1CCN[C@H](CN[C@@H]2N[C@@H]3CCCC[C@@H]3N2)C1 C15H31N5O
H 2.504 5.357 -1.595
N -4.082 -2.009 1.072
H -5.169 -2.618 -0.599
N 0.746 -2.352 1.122
H -0.714 1.864 -1.399
C -1.308 -1.460 2.210
H -0.463 -3.967 3.035
H 2.244 2.921 0.240
H -2.418 -2.699 -0.033
H 3.526 5.011 -0.210
H -4.129 -1.225 -0.918
C -4.777 -1.698 -0.171
C 2.929 4.545 -0.995
C 0.107 -3.661 0.994
C -0.955 -3.924 2.059
H 4.266 2.888 -1.276
H 0.267 3.813 -1.879
H -0.336 -3.716 -0.002
H 2.653 3.864 -3.675
H -2.642 -2.965 2.985
H -3.791 -1.161 1.533
H 2.035 -0.483 0.150
C -2.962 -2.903 0.898
C -0.236 -1.268 1.138
H 0.881 -4.427 1.036
N 0.125 1.983 -0.848
H -4.164 -4.312 1.370
H -0.713 -1.270 0.152
H 1.087 2.126 -3.365
C 1.812 3.712 -0.377
C -2.014 -2.818 2.099
H 2.868 1.167 -1.284
C 2.982 3.059 -3.013
H 4.626 4.253 -2.310
C 1.746 2.328 -2.515
N 1.492 0.361 0.308
H -5.613 -1.035 0.038
H 1.253 -2.326 2.003
H 1.001 0.031 2.297
H 3.583 2.377 -3.616
C 3.807 3.672 -1.885
N 2.054 1.040 -1.879
C 0.930 3.064 -1.440
H -0.821 -1.402 3.189
H -2.015 -0.627 2.174
H -1.430 -4.888 1.886
C 0.495 0.056 1.326
C 0.934 0.761 -0.974
O -3.464 -4.215 0.716
H 1.183 4.312 0.281
H 0.298 -0.020 -1.411
H -0.216 0.880 1.354

Vibrational wavenumbers, cm⁻¹: 10, 23, 30, 43, 52, 79, 108, 126, 140, 172, 185, 202, 214, 260, 285, 298, 306, 309, 336, 349, 358, 369, 410, 423, 459, 474, 483, 497, 517, 528, 550, 576, 625, 648, 674, 727, 746, 781, 783, 815, 832, 835, 846, 862, 868, 875, 900, 916, 928, 939, 943, 961, 974, 1000, 1015, 1029, 1032, 1040, 1064, 1065, 1074, 1092, 1100, 1110, 1111, 1120, 1134, 1141, 1151, 1153, 1169, 1174, 1180, 1188, 1201, 1223, 1238, 1244, 1255, 1274, 1279, 1288, 1306, 1308, 1316, 1322, 1333, 1341, 1352, 1356, 1362, 1370, 1373, 1379, 1386, 1388, 1390, 1395, 1400, 1402, 1417, 1420, 1433, 1456, 1462, 1471, 1476, 1484, 1486, 1490, 1494, 1498, 1500, 1502, 1508, 1511, 1512, 1516, 1530, 2974, 2984, 2989, 3007, 3009, 3010, 3010, 3017, 3022, 3026, 3030, 3032, 3042, 3044, 3051, 3055, 3077, 3078, 3082, 3092, 3093, 3096, 3104, 3105, 3140, 3458, 3483, 3491, 3534, 3572, 3795
Zero-point energy: 13.014 eV
Entropy at 298.15 K (vibrations below 60 cm^-1 counted as 60): 616.0 J/(mol K)
Rotational constants (GHz): 0.657, 0.122, 0.114

CN[C@H](O)C[C@H]1C[C@H](N)CCNC[C@H]1CSc1nnon1, C12H24N6O2S

45
CN[C@H](O)C[C@H]1C[C@H](N)CCNC[C@H]1CSc1nnon1 C12H24N6O2S
C 0.351 -1.344 -1.019
H -0.631 1.607 1.915
N -0.837 0.217 3.507
H 1.540 1.000 -1.229
H -1.947 0.585 -2.376
O 2.103 -4.449 1.731
H 2.006 -2.483 -1.802
H 2.101 -0.760 -2.142
H -0.726 2.209 4.278
S 3.046 -1.231 -0.072
H 0.069 -2.219 -0.429
N -1.262 2.657 -0.359
H -1.112 0.040 -0.414
C -0.895 0.562 2.106
C 0.004 -0.371 1.307
H -1.510 -1.556 -2.065
C -0.449 -1.442 -2.322
N 3.444 -2.817 2.090
C -0.049 -0.095 -0.201
N 1.934 -3.611 0.660
H 0.103 -0.059 3.753
H -0.242 -0.640 -4.168
H -1.246 0.952 5.419
C 1.826 -1.493 -1.383
C -1.302 1.284 4.385
H -1.639 0.987 -4.048
O -2.247 0.467 1.672
H -2.341 1.505 4.154
H -2.588 -0.335 2.082
H -0.327 -1.393 1.513
H -1.073 2.961 -2.999
N -0.228 -0.314 -3.216
C -1.149 0.823 -3.086
H 1.136 1.618 0.352
C -0.117 2.330 -1.206
N 3.049 -3.903 2.577
H -0.149 -2.353 -2.845
H -1.820 3.387 -0.782
H 0.475 2.181 -3.272
C -0.448 2.118 -2.689
C 0.703 1.208 -0.563
C 2.757 -2.630 0.897
H 0.528 3.214 -1.182
H 1.030 -0.277 1.673
H -1.873 1.865 -0.201

Vibrational wavenumbers, cm⁻¹: 20, 36, 51, 60, 69, 72, 84, 111, 118, 147, 159, 188, 206, 213, 222, 241, 265, 269, 290, 312, 329, 333, 360, 369, 374, 414, 437, 448, 476, 503, 515, 554, 565, 615, 637, 661, 706, 732, 734, 750, 756, 791, 807, 833, 859, 860, 908, 918, 925, 944, 952, 961, 985, 1021, 1041, 1041, 1050, 1064, 1080, 1092, 1100, 1129, 1140, 1148, 1163, 1177, 1177, 1186, 1204, 1211, 1226, 1229, 1252, 1268, 1275, 1292, 1310, 1316, 1320, 1338, 1349, 1374, 1376, 1386, 1399, 1413, 1418, 1420, 1425, 1428, 1432, 1436, 1462, 1464, 1470, 1484, 1488, 1489, 1492, 1500, 1507, 1510, 1525, 1530, 1672, 2974, 2994, 3006, 3010, 3015, 3021, 3028, 3044, 3049, 3054, 3058, 3060, 3062, 3063, 3075, 3095, 3096, 3117, 3138, 3492, 3547, 3581, 3583, 3790
Zero-point energy: 10.501 eV
Entropy at 298.15 K (vibrations below 60 cm^-1 counted as 60): 639.5 J/(mol K)
Rotational constants (GHz): 0.331, 0.215, 0.153

CN[C@H](O)C[C@H]1C[C@H]2CO[C@H](C)CCC[C@H]21, C13H25NO2

41
CN[C@H](O)C[C@H]1C[C@H]2CO[C@H](C)CCC[C@H]21 C13H25NO2
C -0.447 -0.526 0.842
H -0.715 3.331 -0.221
C -0.983 2.273 -0.102
H 2.706 -4.284 2.272
H -2.138 3.497 -2.085
H -4.534 2.806 -2.166
H -2.628 1.005 -0.694
C 1.528 1.497 -0.235
H -3.656 2.722 -3.708
C 0.124 -0.122 -0.513
H -1.025 2.077 0.970
H -0.962 -2.203 2.067
H -1.279 -2.442 0.364
C 1.679 0.014 -0.620
H -1.462 -0.125 0.916
H -3.908 1.262 -2.756
H 3.841 -2.940 2.481
H -3.075 3.531 0.399
H 0.129 -0.068 1.645
C 2.681 -0.840 0.128
H -0.341 -0.726 -1.297
H 1.551 1.616 0.849
H 2.206 2.215 -0.694
O -3.369 2.647 0.163
H 0.546 -3.867 1.190
C -0.551 -2.033 1.069
H 2.824 -1.797 -0.377
O 2.345 -1.033 1.491
C -2.372 2.066 -0.684
H 1.941 -0.035 -1.682
C -3.704 2.331 -2.694
N -2.415 2.524 -2.044
H 3.646 -0.325 0.105
H 0.074 1.600 -1.832
H 1.494 -2.221 2.840
C 3.036 -3.330 1.860
C 1.881 -2.342 1.825
H 3.430 -3.517 0.861
C 0.082 1.420 -0.757
H 1.074 -2.834 -0.109
C 0.744 -2.824 0.933

Vibrational wavenumbers, cm⁻¹: 35, 50, 55, 88, 127, 150, 156, 196, 208, 218, 225, 246, 259, 272, 277, 318, 340, 358, 375, 401, 436, 505, 522, 544, 550, 574, 623, 667, 739, 750, 791, 807, 844, 856, 880, 903, 938, 949, 950, 966, 998, 1007, 1016, 1032, 1059, 1078, 1089, 1103, 1116, 1126, 1128, 1157, 1159, 1171, 1174, 1187, 1194, 1208, 1221, 1240, 1248, 1263, 1270, 1295, 1303, 1321, 1332, 1335, 1341, 1356, 1373, 1388, 1390, 1400, 1408, 1410, 1411, 1420, 1422, 1429, 1460, 1481, 1483, 1489, 1496, 1498, 1498, 1502, 1505, 1512, 1518, 1534, 2993, 3014, 3016, 3021, 3025, 3033, 3036, 3036, 3038, 3042, 3050, 3054, 3064, 3064, 3070, 3080, 3090, 3091, 3097, 3111, 3112, 3126, 3128, 3515, 3816
Zero-point energy: 10.193 eV
Entropy at 298.15 K (vibrations below 60 cm^-1 counted as 60): 539.9 J/(mol K)
Rotational constants (GHz): 1.175, 0.241, 0.223

CN[C@H](O)Cc1nncc(NN)c1C(=O)O[C@H]1CCCNC1, C13H22N6O3

44
CN[C@H](O)Cc1nncc(NN)c1C(=O)O[C@H]1CCCNC1 C13H22N6O3
N 2.870 -0.571 -2.785
H -1.992 1.978 -1.067
O 0.970 0.436 0.789
C -0.260 1.034 -1.731
H -0.517 -2.428 2.772
N -0.266 -1.465 2.605
C -3.429 -0.243 -2.006
H -2.727 -1.653 -0.713
H -0.834 1.483 4.148
C 1.692 0.092 -2.761
H -0.288 -0.853 4.644
H -1.255 -0.508 0.539
H 1.181 2.082 2.727
H 1.724 -1.576 3.378
C 1.544 0.075 2.070
H -3.017 0.582 -2.583
C 1.131 0.586 -3.964
C -1.939 0.071 -0.076
H -4.326 0.101 -1.477
H -1.084 1.100 2.451
N -2.401 -0.792 -1.129
N 3.499 -0.842 -4.006
H 2.626 0.158 1.986
H -3.528 1.111 0.402
H 1.649 0.430 -4.896
H 1.547 0.929 4.005
C 1.569 -0.061 -0.290
N 0.004 1.253 -4.021
O -2.954 0.483 0.848
H 3.529 -1.843 -4.153
H -0.779 1.839 0.205
C 0.976 0.360 -1.578
H -3.735 -1.016 -2.707
H 3.197 -0.967 -1.916
H 4.447 -0.494 -3.972
C -1.243 1.318 -0.627
C 1.174 -1.350 2.450
C -0.499 0.842 3.332
N -0.710 1.466 -2.907
H -1.837 -0.783 3.783
C 0.988 1.067 3.075
H 1.515 -2.039 1.681
O 2.555 -0.777 -0.208
C -0.767 -0.614 3.680

Vibrational wavenumbers, cm⁻¹: 31, 42, 55, 59, 71, 80, 96, 101, 117, 152, 167, 201, 212, 223, 239, 262, 268, 277, 285, 306, 324, 335, 368, 390, 401, 432, 434, 457, 490, 502, 514, 563, 595, 617, 627, 659, 683, 693, 754, 761, 778, 794, 826, 841, 872, 874, 879, 894, 932, 937, 942, 943, 973, 996, 1003, 1020, 1044, 1052, 1076, 1078, 1106, 1141, 1150, 1155, 1162, 1162, 1177, 1194, 1195, 1224, 1230, 1252, 1287, 1292, 1315, 1320, 1329, 1331, 1352, 1363, 1368, 1391, 1394, 1402, 1415, 1428, 1428, 1435, 1455, 1463, 1482, 1484, 1490, 1498, 1502, 1504, 1510, 1512, 1518, 1537, 1592, 1619, 1703, 1712, 2928, 2934, 2978, 3035, 3059, 3062, 3090, 3091, 3093, 3095, 3117, 3118, 3129, 3134, 3141, 3233, 3492, 3544, 3546, 3549, 3580, 3819
Zero-point energy: 10.163 eV
Entropy at 298.15 K (vibrations below 60 cm^-1 counted as 60): 631.9 J/(mol K)
Rotational constants (GHz): 0.392, 0.231, 0.166